Acidities of CC(O)CC(=O)C[N+](=O)[O-] (calculated, isolated molecules, 298.15 K, ±0.02 eV)

ion formed	atom	deprotonation enthalpy (eV)
CC(O)CC(=O)[CH-][N+](=O)[O-]	C	14.124
CC(O)[CH-]C(=O)C[N+](=O)[O-]	C	14.814
CC([O-])CC(=O)C[N+](=O)[O-]	O	15.240